**Calculated reaction thermochemistry (isolated molecules, 298.15 K, from a machine-learned potential, ±3 kJ/mol)**

reaction	ΔH (kJ/mol)	ΔG (kJ/mol)
CN(CCl)c1cn[nH]c1 + O[N+](=O)[O-] ⇌ CN(CCl)c1c[nH]nc1[N+](=O)[O-] + O	-103.1	-95.0
CN(CCl)c1cn[nH]c1 + O[N+](=O)[O-] ⇌ CN(CCl)c1cn[nH]c1[N+](=O)[O-] + O	-108.2	-99.8
CN(CCl)c1cn[nH]c1 + O ⇌ CN(CO)c1cn[nH]c1 + Cl	24.8	27.4
CN(CCl)c1cn[nH]c1 + ClCl ⇌ CN(c1cn[nH]c1)C(Cl)Cl + Cl	-105.8	-102.6
CN(CCl)c1cn[nH]c1 + ClCl ⇌ CN(CCl)c1cn[nH]c1Cl + Cl	-106.2	-103.4
CN(CCl)c1cn[nH]c1 + ClCl ⇌ CN(CCl)c1c[nH]nc1Cl + Cl	-116.7	-113.4
CN(CCl)c1cn[nH]c1 + ClCl ⇌ ClCN(CCl)c1cn[nH]c1 + Cl	-120.6	-118.0
C#Cc1cc(N)oc1Br + O[N+](=O)[O-] ⇌ C#Cc1c(Br)oc(N)c1[N+](=O)[O-] + O	-128.9	-121.2
C#Cc1cc(N)oc1Br + [H][H] ⇌ C=Cc1cc(N)oc1Br	-178.9	-141.6
C#Cc1cc(N)oc1Br + ClCl ⇌ C#Cc1c(Br)oc(N)c1Cl + Cl	-109.7	-108.0
C#Cc1cc(N)oc1Br + Cl ⇌ C#Cc1cc(N)oc1Cl + Br	3.8	3.9
CC(=N)OCC1CCC1 + [H][H] ⇌ CC(N)OCC1CCC1	-53.7	-17.5
CC(=N)OCC1CCC1 + [H][H] ⇌ CCC(C)COC(C)=N	-147.6	-116.5
CC(=N)OCC1CCC1 + C ⇌ CC + N=COCC1CCC1	35.8	33.6
CC(=N)OCC1CCC1 + ClCl ⇌ CC(=N)OCC1CC(Cl)C1 + Cl	-135.8	-132.9
CC(=N)OCC1CCC1 + ClCl ⇌ CC(=N)OCC1(Cl)CCC1 + Cl	-137.9	-134.4
CC(=N)OCC1CCC1 + [H][H] ⇌ CCCCCOC(C)=N	-143.0	-114.3
CSC1CCC(C(F)(F)F)CC1 + OO ⇌ CS(=O)C1CCC(C(F)(F)F)CC1 + O	-217.4	-210.1
CSC1CCC(C(F)(F)F)CC1 + ClCl ⇌ CSC1CCC(C(F)(F)F)C(Cl)C1 + Cl	-117.4	-113.7
CSC1CCC(C(F)(F)F)CC1 + C ⇌ CSC1CCC(C)CC1 + FC(F)F	40.0	32.3
CSC1CCC(C(F)(F)F)CC1 + ClCl ⇌ CSC1CCC(C(F)(F)F)CC1Cl + Cl	-129.3	-125.6
CC(C)PCC(C)(C)C + ClCl ⇌ CC(CCl)PCC(C)(C)C + Cl	-120.8	-118.2
CC(C)PCC(C)(C)C + ClCl ⇌ CC(C)PCC(C)(C)CCl + Cl	-122.7	-119.1
CC(C)PCC(C)(C)C + C ⇌ CC(C)C + CCPC(C)C	19.9	11.8
O=C(CBr)OCO + ClCl ⇌ O=C(OCO)C(Cl)Br + Cl	-95.2	-92.4
O=C(CBr)OCO + ClCl ⇌ O=C(CBr)OC(O)Cl + Cl	-122.3	-118.8
O=C(CBr)OCO + O ⇌ O=C(O)CBr + OCO	16.6	11.0
O=C(CBr)OCO ⇌ O=COC(=O)CBr + [H][H]	65.6	26.0
O=C(CBr)OCO + C ⇌ CCBr + O=COCO	19.3	12.0
O=C(CBr)OCO + Cl ⇌ O=C(CCl)OCO + Br	10.3	9.9
O=C(CBr)OCO + N ⇌ NCC(=O)OCO + Br	1.3	2.5
O=C(CBr)OCO + C ⇌ CBr + CC(=O)OCO	-6.2	-13.3